Calculated electron affinities of radicals (gas phase, 298.15 K, from a machine-learned potential, ±0.7 kcal/mol)

radical,anion,electron affinity (kcal/mol)
C#CC1=C[N]c2cc(Cc3ccccc3)ccc21,C#Cc1c[n-]c2cc(Cc3ccccc3)ccc12,62.7
[C]#Cc1c[nH]c2cc(Cc3ccccc3)ccc12,[C-]#Cc1c[nH]c2cc(Cc3ccccc3)ccc12,64.0